## Computed reaction energies (gas phase, 298.15 K, machine-learned potential, ±0.03 eV)

reaction: type | ΔH (eV)
CC(=O)OCC(N)CN + methane, C = CC(N)CN + methyl acetate, COC(C)=O: exchange of groups with methane | 0.234
CC(=O)OCC(N)CN + chlorine, ClCl = CC(=O)OCC(N)(Cl)CN + hydrogen chloride, Cl: chlorination of a saturated carbon | -1.532
CC(=O)OCC(N)CN + methane, C = CC(=O)OCC(C)N + methylamine, CN: exchange of groups with methane | 0.233
CC(=O)OCC(N)CN + water, O = acetic acid, CC(=O)O + NCC(N)CO: hydrolysis of the C(=O)-O bond | 0.106